Calculated conformers (gas phase, atoms numbered as in the SMILES, hydrogens last, from a machine-learned potential, ±0.1 kcal/mol):

O=C(O[C@H]1CCNC1)[C@H]1CCNC1

conformer: shape | energy above the lowest (kcal/mol)
1: O1-C2-O3-C4 1°; C2-O3-C4-C5 165°; O1-C2-C9-C10 -90° | 0.00
2: O1-C2-O3-C4 -2°; C2-O3-C4-C5 168°; O1-C2-C9-C10 -14° | 0.37
3: O1-C2-O3-C4 -1°; C2-O3-C4-C5 173°; O1-C2-C9-C10 -18° | 0.78
4: O1-C2-O3-C4 -1°; C2-O3-C4-C5 174°; O1-C2-C9-C10 -19° | 0.99
5: O1-C2-O3-C4 0°; C2-O3-C4-C5 173°; O1-C2-C9-C10 135° | 1.43

Oc1cc2cccc(O)c2[nH]1

1: H12-O1-C2-C3 -1°; C7-C8-O9-H17 -1° | 0.00
2: H12-O1-C2-C3 -178°; C7-C8-O9-H17 -1° | 3.11
3: H12-O1-C2-C3 136°; C7-C8-O9-H17 -149° | 5.30

CC(C)C/C=N/CCO

1: C1-C2-C4-C5 172°; C2-C4-C5-N6 116°; C5-N6-C7-C8 -131°; N6-C7-C8-O9 -58°; C7-C8-O9-H24 46°; hydrogen bond O9-H···N6 2.30 Å | 0.00
2: C1-C2-C4-C5 -62°; C2-C4-C5-N6 -108°; C5-N6-C7-C8 -130°; N6-C7-C8-O9 -57°; C7-C8-O9-H24 44°; hydrogen bond O9-H···N6 2.28 Å | 0.54
3: C1-C2-C4-C5 -62°; C2-C4-C5-N6 -110°; C5-N6-C7-C8 -128°; N6-C7-C8-O9 -58°; C7-C8-O9-H24 45°; hydrogen bond O9-H···N6 2.28 Å | 0.81
4: C1-C2-C4-C5 59°; C2-C4-C5-N6 -114°; C5-N6-C7-C8 -130°; N6-C7-C8-O9 -58°; C7-C8-O9-H24 45°; hydrogen bond O9-H···N6 2.28 Å | 0.84